**Electron affinities of radicals (computed, gas phase, 298.15 K, machine-learned potential, ±0.02 eV)**

radical: anion | electron affinity (eV)
- CN(C)C1=CC(c2ccccc2)=N[N]1: CN(C)c1cc(-c2ccccc2)n[n-]1 | 2.318
- CN(C)C1=CC(Br)=N[N]1: CN(C)c1cc(Br)n[n-]1 | 2.493
- CN(C)C1=N[N]C(C#N)=C1: CN(C)c1cc(C#N)[n-]n1 | 2.862
- CCC1=CC([N+](=O)[O-])=N[N]1: CCc1cc([N+](=O)[O-])n[n-]1 | 3.888